## Reaction enthalpies from bond strengths, computed (isolated molecules, 298.15 K, bond dissociation enthalpies in kcal/mol, machine-learned potential, ±0.5 kcal/mol)

C=CCOCC=CCCO + CCl -> C=CCOCC + OCCC=CCl; broken C-C in C=CCOCC=CCCO 98.0, C-Cl in CCl 83.6; formed C-C in C=CCOCC 87.5, C-Cl in OCCC=CCl 95.1; ΔH 181.6 - 182.6 = -1.0 kcal/mol